Conformers, calculated (gas phase, atoms numbered as in the SMILES, hydrogens last, machine-learned potential, ±0.4 kJ/mol):

**C=Cc1cccc(C(=O)NCOC)c1**

| conformer | shape | energy above the lowest (kJ/mol) |
| --- | --- | --- |
| 1 | C1-C2-C3-C4 8°; C6-C7-C8-O9 159°; C7-C8-N10-C11 177°; C8-N10-C11-O12 -101°; N10-C11-O12-C13 69° | 0.00 |
| 2 | C1-C2-C3-C4 10°; C6-C7-C8-O9 -155°; C7-C8-N10-C11 -176°; C8-N10-C11-O12 103°; N10-C11-O12-C13 -70° | 0.05 |
| 3 | C1-C2-C3-C4 -166°; C6-C7-C8-O9 26°; C7-C8-N10-C11 -176°; C8-N10-C11-O12 103°; N10-C11-O12-C13 -70° | 0.22 |
| 4 | C1-C2-C3-C4 -12°; C6-C7-C8-O9 -25°; C7-C8-N10-C11 176°; C8-N10-C11-O12 -103°; N10-C11-O12-C13 70° | 0.43 |
| 5 | C1-C2-C3-C4 -177°; C6-C7-C8-O9 -156°; C7-C8-N10-C11 180°; C8-N10-C11-O12 93°; N10-C11-O12-C13 67° | 8.57 |

**C=Cc1cccc(C(=O)NCS(C)(=O)=O)c1**

| conformer | shape | energy above the lowest (kJ/mol) |
| --- | --- | --- |
| 1 | C1-C2-C3-C4 179°; C6-C7-C8-O9 -161°; C7-C8-N10-C11 175°; C8-N10-C11-S12 -96°; N10-C11-S12-C13 69° | 0.00 |
| 2 | C1-C2-C3-C4 172°; C6-C7-C8-O9 -156°; C7-C8-N10-C11 -173°; C8-N10-C11-S12 97°; N10-C11-S12-C13 -68° | 0.29 |
| 3 | C1-C2-C3-C4 -3°; C6-C7-C8-O9 153°; C7-C8-N10-C11 172°; C8-N10-C11-S12 -97°; N10-C11-S12-C13 68° | 0.38 |
| 4 | C1-C2-C3-C4 -1°; C6-C7-C8-O9 -20°; C7-C8-N10-C11 -176°; C8-N10-C11-S12 96°; N10-C11-S12-C13 -68° | 0.67 |
| 5 | C1-C2-C3-C4 165°; C6-C7-C8-O9 -23°; C7-C8-N10-C11 -176°; C8-N10-C11-S12 95°; N10-C11-S12-C13 -69° | 0.76 |

**CC(=O)CNC(=O)c1cccc(C(=O)O)c1**

| conformer | shape | energy above the lowest (kJ/mol) |
| --- | --- | --- |
| 1 | C1-C2-C4-N5 -177°; C2-C4-N5-C6 -171°; C4-N5-C6-O7 -2°; N5-C6-C8-C9 -164°; C11-C12-C13-O14 -179° | 0.00 |
| 2 | C1-C2-C4-N5 177°; C2-C4-N5-C6 174°; C4-N5-C6-O7 2°; N5-C6-C8-C9 -18°; C11-C12-C13-O14 -1° | 1.39 |
| 3 | C1-C2-C4-N5 -175°; C2-C4-N5-C6 -168°; C4-N5-C6-O7 -5°; N5-C6-C8-C9 19°; C11-C12-C13-O14 0° | 1.42 |
| 4 | C1-C2-C4-N5 177°; C2-C4-N5-C6 173°; C4-N5-C6-O7 3°; N5-C6-C8-C9 -19°; C11-C12-C13-O14 179° | 3.14 |
| 5 | C1-C2-C4-N5 166°; C2-C4-N5-C6 -80°; C4-N5-C6-O7 -11°; N5-C6-C8-C9 -162°; C11-C12-C13-O14 -1° | 6.17 |

**CC(=O)CNC(=O)c1cccc(C(F)(F)F)c1**

| conformer | shape | energy above the lowest (kJ/mol) |
| --- | --- | --- |
| 1 | C1-C2-C4-N5 178°; C2-C4-N5-C6 173°; C4-N5-C6-O7 2°; N5-C6-C8-C9 164°; C11-C12-C13-F14 -150° | 0.00 |
| 2 | C1-C2-C4-N5 -178°; C2-C4-N5-C6 -174°; C4-N5-C6-O7 -2°; N5-C6-C8-C9 18°; C11-C12-C13-F14 -147° | 0.53 |
| 3 | C1-C2-C4-N5 177°; C2-C4-N5-C6 176°; C4-N5-C6-O7 2°; N5-C6-C8-C9 -15°; C11-C12-C13-F14 -6° | 0.61 |
| 4 | C1-C2-C4-N5 167°; C2-C4-N5-C6 -79°; C4-N5-C6-O7 -12°; N5-C6-C8-C9 -162°; C11-C12-C13-F14 -89° | 5.92 |
| 5 | C1-C2-C4-N5 -166°; C2-C4-N5-C6 80°; C4-N5-C6-O7 11°; N5-C6-C8-C9 162°; C11-C12-C13-F14 164° | 6.13 |

**CC(=O)CNC(=O)c1cccc(C(N)=O)c1**

| conformer | shape | energy above the lowest (kJ/mol) |
| --- | --- | --- |
| 1 | C1-C2-C4-N5 178°; C2-C4-N5-C6 174°; C4-N5-C6-O7 2°; N5-C6-C8-C9 -17°; C11-C12-C13-N14 -165° | 0.00 |
| 2 | C1-C2-C4-N5 -177°; C2-C4-N5-C6 -171°; C4-N5-C6-O7 -3°; N5-C6-C8-C9 -165°; C11-C12-C13-N14 161° | 3.09 |
| 3 | C1-C2-C4-N5 178°; C2-C4-N5-C6 173°; C4-N5-C6-O7 3°; N5-C6-C8-C9 -21°; C11-C12-C13-N14 -24° | 6.41 |
| 4 | C1-C2-C4-N5 -166°; C2-C4-N5-C6 77°; C4-N5-C6-O7 11°; N5-C6-C8-C9 -17°; C11-C12-C13-N14 167° | 7.03 |
| 5 | C1-C2-C4-N5 164°; C2-C4-N5-C6 -76°; C4-N5-C6-O7 -11°; N5-C6-C8-C9 -167°; C11-C12-C13-N14 19° | 7.67 |

**CC(=O)CNC(=O)c1cccc(CO)c1**

| conformer | shape | energy above the lowest (kJ/mol) |
| --- | --- | --- |
| 1 | C1-C2-C4-N5 176°; C2-C4-N5-C6 172°; C4-N5-C6-O7 3°; N5-C6-C8-C9 -18°; C11-C12-C13-O14 -46° | 0.00 |
| 2 | C1-C2-C4-N5 178°; C2-C4-N5-C6 169°; C4-N5-C6-O7 4°; N5-C6-C8-C9 -18°; C11-C12-C13-O14 125° | 2.54 |
| 3 | C1-C2-C4-N5 -176°; C2-C4-N5-C6 -171°; C4-N5-C6-O7 -3°; N5-C6-C8-C9 -163°; C11-C12-C13-O14 179° | 3.51 |
| 4 | C1-C2-C4-N5 165°; C2-C4-N5-C6 -79°; C4-N5-C6-O7 -12°; N5-C6-C8-C9 -162°; C11-C12-C13-O14 137° | 6.19 |
| 5 | C1-C2-C4-N5 166°; C2-C4-N5-C6 -75°; C4-N5-C6-O7 -12°; N5-C6-C8-C9 20°; C11-C12-C13-O14 -48° | 6.43 |